# Electron affinities of radicals (computed, gas phase, 298.15 K, machine-learned potential, ±0.5 kcal/mol)

radical,anion,electron affinity (kcal/mol)
[O]C(=O)CC=CC(=O)CCO,O=C([O-])CC=CC(=O)CCO,92.6
O=C(O)[CH]C=CC(=O)CCO,O=C(O)[CH-]C=CC(=O)CCO,66.6
O=C([CH]CO)C=CCC(=O)O,O=C(C=CCC(=O)O)[CH-]CO,76.0
[O]CCC(=O)C=CCC(=O)O,O=C(O)CC=CC(=O)CC[O-],62.8
O=CC=CC(=O)[CH]c1ccc(C(F)(F)F)cc1,O=CC=CC(=O)[CH-]c1ccc(C(F)(F)F)cc1,69.7